Computed conformers (gas phase, atoms numbered as in the SMILES, hydrogens last, ±0.4 kJ/mol)

C=C(CO/C=C\COC)OC(C)=O

| conformer | shape | energy above the lowest (kJ/mol) |
| --- | --- | --- |
| 1 | C1-C2-C3-O4 129°; C2-C3-O4-C5 99°; C3-O4-C5-C6 -145°; C5-C6-C7-O8 124°; C6-C7-O8-C9 178° | 0.0 |
| 2 | C1-C2-C3-O4 7°; C2-C3-O4-C5 76°; C3-O4-C5-C6 -163°; C5-C6-C7-O8 120°; C6-C7-O8-C9 178° | 4.9 |
| 3 | C1-C2-C3-O4 -135°; C2-C3-O4-C5 -160°; C3-O4-C5-C6 -166°; C5-C6-C7-O8 -105°; C6-C7-O8-C9 70° | 5.5 |
| 4 | C1-C2-C3-O4 136°; C2-C3-O4-C5 152°; C3-O4-C5-C6 159°; C5-C6-C7-O8 -114°; C6-C7-O8-C9 73° | 7.7 |

C=C(CO/C=C\COC)c1ccc(Cl)cc1

| conformer | shape | energy above the lowest (kJ/mol) |
| --- | --- | --- |
| 1 | C1-C2-C3-O4 130°; C2-C3-O4-C5 -68°; C3-O4-C5-C6 154°; C5-C6-C7-O8 -129°; C6-C7-O8-C9 70° | 0.0 |
| 2 | C1-C2-C3-O4 135°; C2-C3-O4-C5 -64°; C3-O4-C5-C6 135°; C5-C6-C7-O8 136°; C6-C7-O8-C9 178° | 6.8 |
| 3 | C1-C2-C3-O4 -121°; C2-C3-O4-C5 -112°; C3-O4-C5-C6 164°; C5-C6-C7-O8 -118°; C6-C7-O8-C9 72° | 7.1 |
| 4 | C1-C2-C3-O4 103°; C2-C3-O4-C5 175°; C3-O4-C5-C6 -167°; C5-C6-C7-O8 119°; C6-C7-O8-C9 -73° | 8.6 |
| 5 | C1-C2-C3-O4 -1°; C2-C3-O4-C5 175°; C3-O4-C5-C6 171°; C5-C6-C7-O8 -114°; C6-C7-O8-C9 71° | 11.6 |

C=C(CO/C=C\COC)c1ccc(N)cc1

| conformer | shape | energy above the lowest (kJ/mol) |
| --- | --- | --- |
| 1 | C1-C2-C3-O4 124°; C2-C3-O4-C5 157°; C3-O4-C5-C6 -175°; C5-C6-C7-O8 106°; C6-C7-O8-C9 -70° | 0.0 |
| 2 | C1-C2-C3-O4 8°; C2-C3-O4-C5 78°; C3-O4-C5-C6 -179°; C5-C6-C7-O8 118°; C6-C7-O8-C9 -69° | 0.7 |
| 3 | C1-C2-C3-O4 131°; C2-C3-O4-C5 -64°; C3-O4-C5-C6 -171°; C5-C6-C7-O8 128°; C6-C7-O8-C9 179° | 2.7 |
| 4 | C1-C2-C3-O4 128°; C2-C3-O4-C5 174°; C3-O4-C5-C6 -152°; C5-C6-C7-O8 -107°; C6-C7-O8-C9 71° | 3.3 |
| 5 | C1-C2-C3-O4 -4°; C2-C3-O4-C5 -79°; C3-O4-C5-C6 -180°; C5-C6-C7-O8 141°; C6-C7-O8-C9 -179° | 4.2 |

C=C(CO/C=C/COC)c1ccncc1

| conformer | shape | energy above the lowest (kJ/mol) |
| --- | --- | --- |
| 1 | C1-C2-C3-O4 103°; C2-C3-O4-C5 177°; C3-O4-C5-C6 2°; C5-C6-C7-O8 119°; C6-C7-O8-C9 -69° | 0.0 |
| 2 | C1-C2-C3-O4 4°; C2-C3-O4-C5 -179°; C3-O4-C5-C6 -2°; C5-C6-C7-O8 -118°; C6-C7-O8-C9 71° | 0.2 |
| 3 | C1-C2-C3-O4 13°; C2-C3-O4-C5 78°; C3-O4-C5-C6 -3°; C5-C6-C7-O8 118°; C6-C7-O8-C9 -68° | 0.8 |
| 4 | C1-C2-C3-O4 142°; C2-C3-O4-C5 -68°; C3-O4-C5-C6 -5°; C5-C6-C7-O8 -116°; C6-C7-O8-C9 -176° | 1.9 |
| 5 | C1-C2-C3-O4 -143°; C2-C3-O4-C5 67°; C3-O4-C5-C6 5°; C5-C6-C7-O8 115°; C6-C7-O8-C9 176° | 2.0 |

C=C(CO/C=C\COC)c1ccncc1

| conformer | shape | energy above the lowest (kJ/mol) |
| --- | --- | --- |
| 1 | C1-C2-C3-O4 -130°; C2-C3-O4-C5 68°; C3-O4-C5-C6 -155°; C5-C6-C7-O8 129°; C6-C7-O8-C9 -71° | 0.0 |
| 2 | C1-C2-C3-O4 -128°; C2-C3-O4-C5 66°; C3-O4-C5-C6 -137°; C5-C6-C7-O8 133°; C6-C7-O8-C9 178° | 1.5 |
| 3 | C1-C2-C3-O4 131°; C2-C3-O4-C5 -67°; C3-O4-C5-C6 150°; C5-C6-C7-O8 108°; C6-C7-O8-C9 -71° | 5.3 |
| 4 | C1-C2-C3-O4 131°; C2-C3-O4-C5 -66°; C3-O4-C5-C6 139°; C5-C6-C7-O8 111°; C6-C7-O8-C9 -71° | 5.6 |
| 5 | C1-C2-C3-O4 -121°; C2-C3-O4-C5 -113°; C3-O4-C5-C6 166°; C5-C6-C7-O8 -114°; C6-C7-O8-C9 71° | 7.3 |

C=C(CO/C=C\Cc1ccccc1)C(F)(F)F

| conformer | shape | energy above the lowest (kJ/mol) |
| --- | --- | --- |
| 1 | C1-C2-C3-O4 -7°; C2-C3-O4-C5 -78°; C3-O4-C5-C6 162°; C5-C6-C7-C8 103°; C6-C7-C8-C9 114° | 0.0 |
| 2 | C1-C2-C3-O4 1°; C2-C3-O4-C5 174°; C3-O4-C5-C6 160°; C5-C6-C7-C8 100°; C6-C7-C8-C9 121° | 1.7 |
| 3 | C1-C2-C3-O4 -6°; C2-C3-O4-C5 178°; C3-O4-C5-C6 177°; C5-C6-C7-C8 -103°; C6-C7-C8-C9 65° | 2.7 |
| 4 | C1-C2-C3-O4 119°; C2-C3-O4-C5 -71°; C3-O4-C5-C6 153°; C5-C6-C7-C8 102°; C6-C7-C8-C9 110° | 4.3 |